## Electron affinities of radicals (calculated, gas phase, 298.15 K, from a machine-learned potential, ±0.5 kcal/mol)

{"radical": "Cc1ccc(C([O])=O)nc1", "anion": "Cc1ccc(C(=O)[O-])nc1", "electron_affinity_kcal_per_mol": 80.4}